Computed geometry (gas phase, Å, at the energy minimum)

23
C7H14O2
H 1.1343 0.0307 3.0043
H 0.9049 -0.3790 -2.2302
H 1.0000 -1.7622 1.3063
H 1.5793 -0.8423 -0.0747
C -0.3333 -1.8246 -0.3545
O -0.8851 -1.0133 -1.3745
C -1.3555 1.9817 -0.0332
H 0.1945 -1.8651 -2.9192
C -0.0383 1.2622 0.0302
H 0.1086 -2.7263 -0.7926
C 1.0275 0.7483 2.1920
H -0.5531 -0.2820 -3.2274
H -1.3113 2.7880 -0.7587
C -0.0269 -0.8830 -2.4916
H -2.1286 1.2661 -0.3129
C 0.1156 0.1886 1.0998
H -1.6099 2.3763 0.9517
H -0.8689 -0.0231 1.5258
O 0.8920 1.5486 -0.6939
H 0.6310 1.6751 2.6076
C 0.6870 -1.0920 0.5017
H 2.0129 0.9576 1.7779
H -1.1768 -2.1302 0.2659
SMILES: COCC[C@@H](C)C(C)=O

39
C11H16N6O4SSi
H 2.6286 -3.2862 -1.8823
H 3.0650 -2.0776 -3.0874
H 1.1164 0.3457 -3.5923
C -1.3605 1.0364 0.3175
N 1.2510 -2.1324 2.0679
N -1.5664 5.7773 0.7140
C -1.1628 4.4483 1.2144
O -1.2010 6.0712 -0.4094
C 0.1513 -1.4883 2.8014
N -1.4715 3.4356 0.4646
H -0.3975 0.4343 -2.6950
Si 0.7705 -1.6974 -2.2689
N -0.1261 3.3627 2.9020
O -2.0846 -1.2233 -1.2022
H 2.1077 -1.6097 2.2020
C -0.4150 2.2187 2.2270
H 0.4850 0.9977 3.7433
H 0.4168 -1.2562 3.8352
C -1.0951 2.2476 0.9938
H -1.8858 1.0554 -0.6260
N -0.5160 4.4973 2.3976
C 0.6445 0.1208 -2.6343
C -0.1620 -2.6967 -3.5187
H 1.1411 0.7194 -1.8693
C -0.0165 0.9813 2.7850
H 3.0789 -1.6528 -1.3787
H -1.2205 -2.4396 -3.4940
S -1.2859 -1.6203 -0.0854
N 0.1483 -2.0459 -0.6501
H 1.4097 -3.0575 2.4461
C -0.9484 -0.1470 0.8696
H -0.6872 -2.1791 2.8101
H 0.2146 -2.5079 -4.5253
C -0.2719 -0.1997 2.1385
H -0.0660 -3.7633 -3.3144
O -1.7681 -2.5922 0.8420
H 0.7637 -2.3040 0.1267
O -2.2334 6.4563 1.4734
C 2.5490 -2.2292 -2.1386
SMILES: C[Si](C)(C)NS(=O)(=O)c1cc2nc([N+](=O)[O-])nnc2cc1CN

26
C10H13NOSi
C -0.5008 0.2134 -1.5220
H 4.4793 0.1552 -1.8203
H 4.7058 -0.5720 -3.4255
C 4.0953 -0.5801 -2.5292
C 2.0526 -0.4576 -0.6345
H 0.4006 0.3681 -3.4679
C 0.9953 -0.3679 0.2662
C -3.5587 -0.2132 1.5032
H -4.1974 0.4040 3.3764
C -3.3491 0.3617 2.7013
C 1.8273 -0.2035 -1.9849
H -0.6877 0.0931 3.5480
C -2.4997 -0.3469 0.5061
H 1.1584 -0.5512 1.3190
O 2.7853 -0.2502 -2.9472
C -0.2897 -0.0593 -0.1649
N -1.3075 0.0079 0.8030
H -2.7535 -0.7637 -0.4711
H -4.5337 -0.6017 1.2331
Si -1.7343 1.0997 3.2964
H 3.0350 -0.7141 -0.2705
H -1.2466 2.1911 2.4359
H -2.0681 1.7021 4.6118
H 4.1267 -1.5721 -2.0759
C 0.5468 0.1441 -2.4212
H -1.4814 0.5131 -1.8654
SMILES: COc1ccc(/N=C/C=C\[SiH3])cc1

22
C4H12N2O2SSi
N -1.8119 -0.9916 1.0854
Si -0.9875 -2.2311 -1.3419
H 0.0500 -3.1248 -1.8757
H -0.4043 -2.5330 1.0316
O 1.5379 -1.0667 -0.2523
H -2.3341 -0.4262 0.4270
H -2.4549 -1.6720 1.4628
H -1.1204 -1.0213 -2.1810
H 0.1901 1.2464 -1.2747
N 0.5002 0.3158 1.2251
H -0.3854 0.4961 1.6759
S 1.0004 2.8107 0.3294
C 0.8988 2.0712 -1.2993
C -0.6712 -1.6549 0.4385
H 1.8847 1.7248 -1.6034
C 1.5241 1.3064 1.2297
H 0.5425 2.8506 -1.9678
H 1.7324 1.6480 2.2419
H -2.2882 -2.9345 -1.3271
O -0.3961 3.0578 0.7717
H 2.4256 0.9073 0.7687
C 0.5674 -0.7790 0.4354
SMILES: C[S@@](=O)CNC(=O)[C@@H](N)[SiH3]

31
C10H20O
H 1.3198 -1.7730 -0.8232
C -0.7671 -3.3009 -0.2657
H -1.5418 -4.0446 -0.4524
C 1.8824 3.8971 -0.2271
H 0.5290 1.4063 1.6606
H -3.2145 -2.7674 0.6280
O 2.2400 2.5541 -0.0002
H 2.6445 0.2893 -1.1828
H 2.3177 0.0418 0.5265
H -0.2601 -3.5757 0.6620
C 0.8203 -0.8065 -0.7772
H 1.0507 4.2168 0.4054
C 1.8502 0.2654 -0.4363
C -1.3834 -1.9097 -0.1424
C -2.5238 -1.9601 0.8714
C 1.2146 1.6356 -0.3395
H 1.6075 4.0577 -1.2748
H -1.8030 -1.6334 -1.1170
H -1.7326 0.5636 1.0951
H 2.7521 4.5039 0.0086
C 0.0882 1.6158 0.6821
H 0.0770 -1.1160 1.2057
H 0.4107 -0.6151 -1.7758
H -2.1322 -2.1491 1.8735
C -0.3362 -0.8469 0.2235
H -3.0961 -1.0356 0.9022
H -0.0452 -3.3672 -1.0766
H 0.8025 1.9118 -1.3225
H -1.4278 0.8001 -0.6152
C -0.9490 0.5500 0.3387
H -0.3945 2.5919 0.7452
SMILES: CO[C@H]1CC[C@H](C(C)C)CC1